**Heart of single atoms of C and O, C10O10, calculated**

Start (Å):
C (0.04, 1.23, -0.09); O (0.61, 2.40, 0.05); O (1.61, 3.05, 0.06); C (2.88, 3.03, -0.07); C (3.78, 2.16, -0.01); O (4.12, 0.98, 0.05); O (3.80, -0.19, 0.02); O (2.92, -1.27, -0.01); C (2.05, -2.02, -0.07); O (1.14, -2.86, 0.00); C (0.24, -3.93, 0.02); O (-1.08, -2.98, 0.10); C (-1.99, -2.01, 0.04); C (-2.89, -1.24, 0.01); O (-3.88, -0.25, 0.03); C (-4.21, 0.98, -0.17); C (-3.92, 2.22, -0.09); O (-2.87, 2.94, 0.01); O (-1.62, 3.12, -0.01); C (-0.63, 2.34, 0.14)

Relaxed: C7O5, C2O3 and CO2
Energy released: 3524 kJ/mol, ±2%

Relaxed positions (Å):
C (-0.85, 1.31, -0.09); O (0.07, 2.24, 0.55); O (2.45, 4.43, 0.36); C (2.66, 3.32, 0.52); C (3.08, 2.16, 1.17); O (2.94, 1.02, 0.60); O (2.40, 0.92, -0.62); O (0.64, -0.98, -2.08); C (1.14, -1.52, -1.19); O (1.62, -2.08, -0.29); C (-0.60, -4.07, -0.27); O (-0.86, -3.64, 0.92); C (-1.30, -2.38, 1.08); C (-1.70, -1.27, 1.27); O (-2.13, -0.04, 1.50); C (-2.06, 0.77, 0.35); C (-3.20, 1.05, -0.29); O (-4.16, 1.32, -0.87); O (0.15, 2.90, -1.78); C (-0.19, 2.26, -0.86)

Heated to 2200 K, 1.5 ps at each temperature: C3O2, 2 CO2, C2O and 3 CO